Computed vibrations (gas phase, harmonic)

C[S@@](=O)[C@@H]1CC[C@@H](S)C1=O, C6H10O2S2:

Harmonic vibrations (cm^-1): 46, 67, 114, 155, 182, 231, 250, 273, 291, 297, 358, 370, 474, 575, 614, 637, 696, 707, 794, 833, 876, 897, 925, 960, 966, 1016, 1038, 1076, 1118, 1134, 1165, 1200, 1213, 1245, 1273, 1298, 1334, 1348, 1355, 1461, 1472, 1496, 1506, 1779, 2700, 3043, 3058, 3075, 3105, 3116, 3120, 3129, 3152, 3162
Zero-point energy: 405 kJ/mol
Entropy at 298.15 K (vibrations below 60 cm^-1 counted as 60): 432.7 J/(mol K)
Rotational constants (GHz): 2.065, 0.645, 0.538

C[S@@](=O)[C@@H]1CC[C@H](S)C1=O, C6H10O2S2:

Harmonic vibrations (cm^-1): 56, 91, 140, 153, 184, 222, 244, 255, 320, 357, 362, 462, 481, 511, 598, 647, 687, 700, 770, 843, 879, 931, 950, 964, 976, 999, 1044, 1078, 1097, 1140, 1183, 1186, 1193, 1263, 1266, 1301, 1333, 1346, 1351, 1454, 1475, 1491, 1504, 1801, 2604, 3038, 3046, 3056, 3074, 3123, 3124, 3128, 3154, 3160
Zero-point energy: 405 kJ/mol
Entropy at 298.15 K (vibrations below 60 cm^-1 counted as 60): 426.1 J/(mol K)
Rotational constants (GHz): 1.536, 0.747, 0.728

C[S@@](=O)[C@H]1CC[C@@H](S)C1=O, C6H10O2S2:

Harmonic vibrations (cm^-1): 36, 109, 142, 173, 188, 212, 237, 279, 322, 364, 382, 409, 477, 529, 588, 647, 693, 710, 775, 844, 876, 934, 956, 968, 983, 1003, 1043, 1082, 1094, 1145, 1184, 1184, 1197, 1261, 1268, 1302, 1342, 1347, 1360, 1450, 1465, 1490, 1503, 1788, 2561, 3037, 3052, 3063, 3074, 3125, 3127, 3132, 3155, 3176
Zero-point energy: 406 kJ/mol
Entropy at 298.15 K (vibrations below 60 cm^-1 counted as 60): 423.1 J/(mol K)
Rotational constants (GHz): 1.468, 0.784, 0.775

C[S@@](=O)[C@H]1CC[C@H](S)C1=O, C6H10O2S2:

Harmonic vibrations (cm^-1): 46, 59, 133, 150, 193, 203, 236, 284, 292, 310, 368, 388, 456, 597, 612, 636, 685, 707, 787, 841, 870, 894, 921, 953, 970, 1017, 1037, 1076, 1099, 1139, 1165, 1193, 1212, 1244, 1269, 1298, 1339, 1349, 1362, 1455, 1466, 1491, 1501, 1783, 2698, 3048, 3065, 3076, 3099, 3112, 3124, 3133, 3151, 3170
Zero-point energy: 405 kJ/mol
Entropy at 298.15 K (vibrations below 60 cm^-1 counted as 60): 432.1 J/(mol K)
Rotational constants (GHz): 1.989, 0.686, 0.595

C[S@@](=O)[C@@H]1CC[C@@H]([N+](=O)[O-])C1=O, C6H9NO4S:

Harmonic vibrations (cm^-1): 23, 49, 70, 113, 150, 166, 234, 248, 273, 284, 356, 363, 384, 481, 579, 594, 627, 656, 704, 760, 808, 852, 874, 909, 931, 963, 968, 1018, 1043, 1077, 1121, 1145, 1168, 1192, 1225, 1267, 1295, 1316, 1336, 1346, 1360, 1401, 1461, 1472, 1490, 1504, 1612, 1797, 3044, 3069, 3084, 3112, 3128, 3139, 3153, 3159, 3163
Zero-point energy: 413 kJ/mol
Entropy at 298.15 K (vibrations below 60 cm^-1 counted as 60): 454.7 J/(mol K)
Rotational constants (GHz): 1.872, 0.522, 0.461

C[S@@](=O)[C@@H]1CC[C@H]([N+](=O)[O-])C1=O, C6H9NO4S:

Harmonic vibrations (cm^-1): 31, 44, 58, 126, 145, 185, 228, 242, 272, 291, 352, 366, 391, 479, 546, 588, 626, 665, 704, 727, 778, 857, 895, 944, 950, 964, 969, 1007, 1060, 1085, 1112, 1143, 1156, 1191, 1227, 1270, 1298, 1313, 1336, 1346, 1358, 1400, 1460, 1472, 1501, 1510, 1618, 1800, 3044, 3063, 3077, 3106, 3107, 3125, 3145, 3155, 3164
Zero-point energy: 413 kJ/mol
Entropy at 298.15 K (vibrations below 60 cm^-1 counted as 60): 455.1 J/(mol K)
Rotational constants (GHz): 1.576, 0.558, 0.506